Distorted molecules, calculated positions (Å) and forces (kcal/mol/Å, ±0.2). Atoms in the order of the SMILES, hydrogens last

**S[C@H]1N[C@@H]1C1CCC1**

Energy above the relaxed shape: 9.3 kcal/mol

atom,x (Å),y (Å),z (Å),Fx (kcal/mol/Å),Fy (kcal/mol/Å),Fz (kcal/mol/Å)
S1,-1.786,-0.645,-3.153,6.9,29.4,8.1
C2,-1.173,-0.761,-1.480,48.1,15.2,-36.5
N3,0.214,-1.250,-1.256,1.5,-9.7,-3.2
C4,-0.065,0.166,-1.090,2.3,24.7,-57.3
C5,0.037,0.800,0.237,36.8,-35.0,12.5
C6,-0.378,-0.059,1.447,-47.3,23.1,14.5
C7,0.810,0.532,2.243,11.1,-26.3,-23.5
C8,1.490,0.870,0.852,-57.5,-15.1,30.8
H9,-2.097,-1.896,-3.272,-7.4,-28.6,-3.4
H10,-1.856,-1.058,-0.764,-27.6,-13.6,30.0
H11,0.692,-1.417,-2.158,-12.9,4.4,15.4
H12,0.319,0.810,-1.952,-14.5,-17.8,27.3
H13,-0.406,1.762,0.242,-13.1,20.8,0.6
H14,-1.460,0.163,1.804,41.1,-12.3,-6.6
H15,-0.272,-1.125,1.246,1.7,2.4,-0.5
H16,0.529,1.409,2.779,-2.7,14.9,9.1
H17,1.354,-0.167,2.886,-3.0,6.3,-0.4
H18,1.997,1.778,0.813,22.0,32.4,-6.9
H19,2.068,0.039,0.537,14.3,-15.1,-10.2

**OB(O)c1cc([C@H]2CO2)n[nH]1**

Energy above the relaxed shape: 12.4 kcal/mol

atom,x (Å),y (Å),z (Å),Fx (kcal/mol/Å),Fy (kcal/mol/Å),Fz (kcal/mol/Å)
O1,-1.105,3.538,0.355,54.2,-227.5,71.3
B2,-0.556,2.513,-0.464,-15.0,39.4,9.1
O3,-0.279,2.733,-1.777,1.4,-3.9,-0.6
C4,-0.256,1.114,0.123,-3.4,7.1,4.4
C5,0.268,-0.044,-0.426,0.2,0.1,-0.7
C6,0.311,-0.968,0.633,0.2,0.0,-1.3
C7,0.770,-2.367,0.620,0.4,0.3,0.1
C8,0.466,-3.259,-0.500,-0.6,-0.6,-0.8
O9,1.767,-2.689,-0.357,-0.2,0.0,0.2
N10,-0.148,-0.434,1.765,-0.6,1.6,0.3
N11,-0.486,0.814,1.429,-0.3,-0.9,1.5
H12,-1.262,4.299,0.030,-36.8,185.5,-85.5
H13,-0.472,3.614,-2.100,0.0,-1.4,1.4
H14,0.593,-0.188,-1.440,0.2,0.0,-0.3
H15,0.932,-2.802,1.598,0.1,-0.1,0.1
H16,0.410,-4.327,-0.332,0.1,0.4,0.0
H17,-0.113,-2.872,-1.330,0.2,0.0,0.3
H18,-0.862,1.430,2.126,0.1,0.0,0.2

**C=C(C)/C=C\C=C/CCl**

Energy above the relaxed shape: 3.8 kcal/mol

atom,x (Å),y (Å),z (Å),Fx (kcal/mol/Å),Fy (kcal/mol/Å),Fz (kcal/mol/Å)
C1,-1.226,1.740,1.044,0.5,0.2,0.1
C2,0.019,1.385,1.383,-0.6,-0.2,-0.1
C3,0.559,1.606,2.767,0.2,-0.2,0.2
C4,0.966,0.797,0.425,0.3,-0.1,-0.1
C5,0.722,-0.172,-0.478,-0.1,-0.6,-0.4
C6,-0.530,-0.894,-0.627,-2.3,-1.2,0.8
C7,-0.824,-1.753,-1.617,-51.0,-28.5,1.8
C8,0.047,-2.047,-2.784,-1.6,-1.8,0.2
Cl9,0.755,-3.698,-2.646,0.0,0.2,-0.2
H10,-1.590,1.626,0.033,0.0,-0.1,-0.3
H11,-1.892,2.182,1.772,-0.3,0.1,0.2
H12,-0.182,2.074,3.411,-0.1,0.1,0.0
H13,0.866,0.661,3.217,0.0,0.2,0.0
H14,1.442,2.247,2.734,-0.1,-0.1,0.0
H15,1.983,1.170,0.490,0.0,0.1,0.0
H16,1.551,-0.481,-1.103,0.0,0.2,0.0
H17,-1.268,-0.745,0.151,0.3,0.0,-0.1
H18,-1.858,-2.342,-1.580,55.3,31.4,-2.0
H19,-0.516,-2.049,-3.712,-0.2,0.0,-0.5
H20,0.881,-1.361,-2.876,-0.3,0.2,0.5

**C/C=C/C=C\C=C\N**

Energy above the relaxed shape: 65.1 kcal/mol

atom,x (Å),y (Å),z (Å),Fx (kcal/mol/Å),Fy (kcal/mol/Å),Fz (kcal/mol/Å)
C1,0.530,1.699,-3.376,-82.1,-109.4,18.5
C2,1.202,0.702,-2.335,-12.2,49.4,-45.4
C3,0.621,0.273,-1.234,-106.0,86.2,0.6
C4,1.216,-0.384,-0.233,81.0,-105.3,167.0
C5,0.736,-0.770,1.146,79.9,3.8,-134.6
C6,-0.489,-0.575,1.627,-110.4,25.0,19.4
C7,-1.036,-1.048,2.759,113.7,-37.9,27.6
N8,-2.146,-0.679,3.377,-50.4,-18.9,39.0
H9,0.374,0.933,-4.234,8.1,40.9,14.8
H10,-0.725,1.901,-3.075,94.0,-1.4,-12.9
H11,1.141,2.510,-3.666,5.4,22.2,-4.1
H12,2.189,0.322,-2.463,18.0,2.3,-18.1
H13,-0.379,0.811,-0.988,30.4,-30.4,-9.9
H14,2.343,-0.702,-0.328,-51.7,13.4,-5.5
H15,1.259,-1.489,1.727,32.0,-3.0,3.4
H16,-1.233,-0.034,1.094,-5.9,20.7,-22.4
H17,-0.359,-1.630,3.445,-13.6,7.3,-17.7
H18,-2.498,-1.458,3.950,-2.0,20.9,-7.4
H19,-2.823,-0.366,2.735,-28.3,14.0,-12.0

**CP(C)[C@H]1CC[C@H](P(C)C)C1**

Energy above the relaxed shape: 10.3 kcal/mol

atom,x (Å),y (Å),z (Å),Fx (kcal/mol/Å),Fy (kcal/mol/Å),Fz (kcal/mol/Å)
C1,-3.177,1.286,1.185,44.7,-7.0,3.3
P2,-1.877,2.058,0.132,-6.7,4.6,0.9
C3,-2.896,2.411,-1.344,-50.9,13.7,37.9
C4,-1.016,0.560,-0.441,0.2,10.1,-23.5
C5,-0.032,0.855,-1.585,33.3,5.0,6.6
C6,0.969,-0.320,-1.490,-26.5,-12.6,-3.6
C7,1.148,-0.494,0.013,28.2,5.5,11.8
P8,1.693,-2.203,0.529,-8.0,11.6,-20.4
C9,2.076,-1.869,2.255,14.6,12.3,16.7
C10,3.394,-2.164,-0.148,-5.6,-68.5,-22.3
C11,-0.192,-0.093,0.651,-4.3,-26.5,-4.0
H12,-3.715,0.522,0.677,-8.5,-17.0,-7.9
H13,-3.828,2.041,1.490,-26.8,27.7,13.0
H14,-2.656,0.907,2.076,-8.1,-2.7,-4.9
H15,-3.454,1.568,-1.707,-4.7,-17.0,-0.8
H16,-3.681,3.191,-1.112,20.9,-15.7,-0.5
H17,-2.356,2.779,-2.140,33.8,20.3,-38.2
H18,-1.735,-0.152,-0.843,-5.3,-2.8,1.7
H19,0.557,1.778,-1.414,-10.3,-4.6,4.0
H20,-0.459,0.959,-2.571,-9.4,-2.2,-4.6
H21,0.454,-1.217,-1.897,9.0,7.0,2.2
H22,1.905,-0.184,-2.020,0.8,2.8,-2.4
H23,1.949,0.236,0.346,-17.1,-15.9,-5.1
H24,1.181,-1.712,2.847,-5.0,3.5,-0.5
H25,2.752,-0.996,2.369,-8.8,-9.4,-0.3
H26,2.565,-2.735,2.689,4.2,-3.9,0.8
H27,3.364,-2.227,-1.266,0.1,-1.4,21.7
H28,3.932,-3.091,0.242,-13.8,25.9,-14.1
H29,3.950,-1.329,0.118,21.5,38.9,14.5
H30,-0.753,-0.975,1.016,8.8,8.2,2.1
H31,-0.004,0.569,1.468,-0.7,10.0,16.0

**C[C@H]1NC(=O)[C@@H]1[Si](C)(C)C**

Energy above the relaxed shape: 226.2 kcal/mol

atom,x (Å),y (Å),z (Å),Fx (kcal/mol/Å),Fy (kcal/mol/Å),Fz (kcal/mol/Å)
C1,2.753,-1.470,0.323,10.3,265.3,169.4
C2,1.649,-0.118,-0.117,164.4,-85.1,328.6
N3,2.133,0.394,-1.151,58.5,205.8,-313.4
C4,0.835,0.255,-1.844,37.1,-2.4,-11.4
O5,0.344,0.725,-2.842,12.1,-14.3,23.3
C6,0.506,-0.670,-0.595,-131.5,157.6,-38.7
Si7,-0.993,0.216,0.125,-71.6,-137.8,-9.5
C8,-2.592,-0.267,-0.969,-40.9,29.9,107.3
C9,-1.301,-0.525,1.842,8.5,-26.7,0.9
C10,-0.956,1.890,0.254,-49.7,-6.6,232.8
H11,3.737,-0.754,0.554,-53.5,-58.5,-9.4
H12,2.232,-1.751,1.173,-3.8,-33.4,39.3
H13,2.820,-1.990,-0.422,17.4,-135.9,-182.4
H14,1.796,0.611,0.892,-27.7,-42.9,-48.5
H15,2.834,1.471,-1.601,-55.9,-91.7,60.6
H16,0.423,-1.596,-0.803,-12.8,-148.7,-26.2
H17,-2.543,0.134,-1.930,-7.4,16.7,-34.7
H18,-3.748,0.061,-0.307,82.6,-9.8,-48.5
H19,-2.749,-1.311,-0.976,3.6,-30.2,-7.4
H20,-0.422,-0.330,2.526,-33.8,6.6,-6.1
H21,-2.336,-0.283,2.145,17.6,18.4,13.0
H22,-1.412,-1.636,1.880,11.6,12.1,-14.6
H23,-0.778,2.553,-0.321,30.2,175.2,-214.7
H24,-1.883,2.329,0.852,32.6,-32.1,-28.6
H25,-0.177,2.373,0.893,2.1,-31.6,18.9

**methyl nitrite (CON=O)**

Energy above the relaxed shape: 1.3 kcal/mol

atom,x (Å),y (Å),z (Å),Fx (kcal/mol/Å),Fy (kcal/mol/Å),Fz (kcal/mol/Å)
C1,0.073,-0.504,0.657,8.7,5.2,50.3
O2,-0.619,0.405,-0.149,-2.7,7.6,-18.4
N3,0.226,0.789,-1.237,-13.5,6.8,-3.5
O4,-0.355,1.513,-1.960,8.5,-5.8,5.3
H5,0.967,-0.034,1.121,-11.3,-6.7,-9.1
H6,0.354,-1.413,0.170,2.5,-9.8,-13.5
H7,-0.621,-0.754,1.482,7.8,2.7,-11.1

**C#CN1C[C@H]1OC(C)=O**

Energy above the relaxed shape: 28.2 kcal/mol

atom,x (Å),y (Å),z (Å),Fx (kcal/mol/Å),Fy (kcal/mol/Å),Fz (kcal/mol/Å)
C1,3.485,-0.479,0.663,1.7,-0.3,0.4
C2,2.386,-0.669,0.211,3.3,2.4,20.3
N3,1.143,-0.927,-0.278,32.7,-1.9,29.5
C4,1.057,-0.509,-1.626,-141.2,-155.4,-97.7
C5,0.365,0.230,-0.693,-17.9,65.7,55.0
O6,-1.005,0.129,-0.462,3.4,-3.7,-14.2
C7,-1.402,0.610,0.752,3.1,2.0,1.7
C8,-2.870,0.401,0.946,-0.2,-0.4,-0.5
O9,-0.645,1.121,1.527,-1.5,-0.5,0.2
H10,4.446,-0.325,1.085,-0.1,-0.1,-0.9
H11,1.776,-0.296,-2.285,69.2,32.4,-36.6
H12,0.276,-1.365,-2.201,51.3,58.1,29.8
H13,0.789,1.204,-0.500,-4.0,1.9,13.1
H14,-3.074,-0.667,0.983,-0.2,-0.2,-0.1
H15,-3.420,0.816,0.105,0.1,-0.1,0.1
H16,-3.179,0.870,1.873,0.2,0.0,-0.2